Calculated geometry (isolated molecules, Å, at the energy minimum)

39
C15H19N5
N 0.8789 -2.0283 -2.8368
C -0.9768 3.1061 3.0818
H -1.5234 0.9313 4.7742
C 1.8966 -3.8529 -4.1006
H -1.5201 -0.7385 2.8527
N 1.4264 4.1405 2.2823
N 0.4847 4.9639 2.7177
C -0.0732 0.8013 2.4681
H 1.7776 -4.4944 -4.9725
C -0.6818 4.4586 3.1151
H -3.1223 0.6364 4.1091
H 1.9347 -4.4760 -3.2090
H -0.1933 -3.4043 -3.8831
C 0.5297 0.3210 1.1747
H -2.6231 3.1118 4.4303
H -1.3991 5.1836 3.4801
C 0.6530 -1.9954 -5.2671
C -2.2821 2.5432 3.5644
H 2.4976 0.1024 -1.1928
H -0.9003 -2.4747 -1.7744
C 0.5486 -0.9859 -0.9234
C 0.0445 2.3085 2.5828
C -0.0471 -0.5369 0.3259
H -3.0357 2.6769 2.7834
C 0.7445 -2.8647 -4.0233
H -2.1033 0.5449 1.8054
H -0.1768 -1.2947 -5.1901
H 2.8374 -3.3130 -4.1865
C 0.0146 -1.9076 -1.8078
N 1.9548 -1.2369 -2.6909
C -2.1443 1.0603 3.8841
H 1.5091 0.7241 0.9506
C -1.5095 0.3408 2.7010
H 0.5049 -2.6190 -6.1476
H -1.0261 -0.9448 0.5498
H 0.5455 0.4044 3.2840
N 1.2184 2.8421 2.2134
C 1.7629 -0.6055 -1.5374
H 1.5741 -1.4287 -5.3876
SMILES: CC(C)n1cc(/C=C/[C@@H]2CCCc3cnnnc32)cn1

26
C8H15N3
H 3.8305 1.5155 -1.8536
H -3.0938 -0.0647 -0.7503
H -3.0681 -1.5050 2.7121
H 3.5508 -0.7306 -2.2672
C 2.5523 -0.7519 -1.8363
C 2.8286 1.6121 -1.4404
H 1.8151 -0.6906 -2.6503
H 2.8598 2.3635 -0.6556
H 1.0331 2.3854 0.7338
H -3.2815 0.8695 0.7382
C 0.2263 -0.6389 -0.1782
H -2.1761 0.0127 2.9061
N 2.4221 0.3332 -0.8880
N -0.5589 1.0725 1.0324
H -4.1267 -0.6760 0.5510
C 1.1781 0.3659 -0.2463
H -1.9237 -1.8491 0.5081
H 2.1510 1.9618 -2.2309
C -2.0186 -0.8560 0.9495
H -1.3052 -1.5241 2.8781
C 0.6265 1.4118 0.5235
N -0.7794 -0.1714 0.6060
C -2.1489 -0.9788 2.4586
C -3.2064 -0.1368 0.3301
H 2.4243 -1.7050 -1.3256
H 0.1886 -1.6247 -0.6049
SMILES: CC(C)n1cc(N(C)C)cn1

30
C12H14N4
H -2.5489 0.0595 -2.5183
C -2.3504 0.6402 1.6603
H 2.2493 -0.0799 2.7388
N -1.6039 -0.5321 -0.0746
H -3.6302 -0.7942 0.5286
C -0.9810 0.9733 1.4435
N 3.2981 -0.3007 0.9730
H -0.7858 0.0418 -2.6235
H 3.2146 1.9456 -1.5196
H 0.3842 0.1939 -0.1598
H -0.3242 -2.8741 -0.2904
N 2.1278 2.1404 0.2243
C 2.4677 0.3517 1.7709
H 0.5386 -1.7577 -1.3532
H -0.8546 2.4338 3.0111
C -2.7007 -0.2848 0.7126
C -0.2473 1.9129 2.2740
C 2.9840 1.4832 -0.5688
C 3.5519 0.2729 -0.2130
H -1.7265 -1.2427 -3.3909
C -0.5608 0.2255 0.3499
H -2.9872 1.0320 2.4350
C 1.8598 1.5626 1.3903
C -1.6719 -0.5851 -2.5243
N 0.9981 2.2076 2.2768
H 4.2292 -0.2456 -0.8770
H -2.4980 -2.0131 -1.1544
C -0.3838 -2.3241 -1.2273
C -1.5961 -1.4069 -1.2458
H -0.4520 -3.0361 -2.0484
SMILES: CC(C)n1ccc(/C=N\c2cnccn2)c1

35
C11H21N2P
H 0.7344 3.0633 1.6666
H -2.4750 -2.7186 0.3881
H -0.0245 -1.5428 -1.8547
H -2.6546 0.7253 -0.6822
H -0.6810 -0.9728 1.9994
H 3.0636 -0.1851 -1.7127
H -1.3476 0.2705 3.0720
C 0.3659 2.3101 2.3608
N 1.2463 0.5494 0.9006
C -0.8059 -0.7866 -1.7619
H 4.3314 -0.4943 0.6571
H -1.4002 -0.7953 -2.6931
H -0.6914 1.1971 0.8724
H -3.4963 -0.6219 -1.4722
C -2.8632 -0.3412 -0.6154
H -2.4601 -2.8807 -1.3793
C 0.9279 0.8538 -3.1861
C -1.8930 -2.5129 -0.5100
P 0.0178 0.8696 -1.5947
C 3.3183 -0.1661 0.5014
H -3.4199 -0.5324 0.3012
C 2.6512 -0.0070 -0.7346
H 2.5360 0.1933 2.5570
H 0.2120 1.0074 -3.9926
H -0.9561 -3.0634 -0.4495
C 2.4235 0.1824 1.4871
H -0.5390 2.6862 2.8371
H 1.1181 2.1579 3.1349
H 0.2965 -0.3158 3.3281
N -1.6190 -1.0893 -0.5940
H 1.4568 -0.0839 -3.3572
C 0.0672 1.0085 1.6312
H 1.6418 1.6750 -3.2016
C 1.3640 0.4350 -0.4698
C -0.4457 -0.0748 2.5667
SMILES: CC(C)n1cccc1[P@@](C)CN(C)C